**Calculated bond lengths and angles of CCOc1nncnc1C(=O)Cn1nnnc1Br (gas phase, atoms numbered as in the SMILES, hydrogens last)**

bond: length (Å)
- C1-C2: 1.505
- C2-O3: 1.446
- O3-C4: 1.320
- C4:N5: 1.326
- N5:N6: 1.334
- N6:C7: 1.322
- C7:N8: 1.340
- N8:C9: 1.318
- C9-C10: 1.498
- C10=O11: 1.204
- C10-C12: 1.529
- C12-N13: 1.436
- N13:N14: 1.348
- N14:N15: 1.289
- N15:N16: 1.361
- N16:C17: 1.309
- C17-Br18: 1.845
- C9:C4: 1.419
- C17:N13: 1.341

angle: value (degrees)
- C1-C2-O3: 106.3
- C2-O3-C4: 117.1
- O3-C4-N5: 119.7
- O3-C4-C9: 119.5
- N5-C4-C9: 120.8
- C4-N5-N6: 119.2
- N5-N6-C7: 118.4
- N6-C7-N8: 125.9
- C7-N8-C9: 116.4
- N8-C9-C10: 116.2
- N8-C9-C4: 119.3
- C10-C9-C4: 124.5
- C9-C10-O11: 123.5
- C9-C10-C12: 114.7